Relaxed molecules: computed positions (Å); atoms in the order of the SMILES, hydrogens last

atom x y z
C1 -2.020 0.993 -4.161
C2 -0.864 1.362 -3.613
C3 -0.560 1.269 -2.150
C4 0.552 0.267 -1.896
O5 0.961 0.278 -0.518
C6 0.182 -0.428 0.300
O7 -0.784 -1.072 -0.016
O8 0.660 -0.298 1.536
C9 -0.065 -1.041 2.535
C10 0.616 -0.762 3.847
N11 1.975 -1.287 3.822
H12 -2.828 0.607 -3.554
H13 -2.188 1.071 -5.225
H14 -0.073 1.742 -4.252
H15 -0.238 2.241 -1.770
H16 -1.451 0.965 -1.601
H17 1.451 0.533 -2.446
H18 0.240 -0.737 -2.171
H19 -1.102 -0.713 2.538
H20 -0.021 -2.099 2.286
H21 0.556 0.313 4.051
H22 0.057 -1.279 4.627
H23 2.515 -0.793 3.122
H24 2.431 -1.131 4.710

SMILES: C=CCCOC(=O)OCCN

atom x y z
O1 -1.352 1.814 -0.890
C2 -0.436 1.323 -0.333
F3 0.215 1.970 0.647
C4 0.179 -0.021 -0.604
C5 0.147 -0.946 0.593
F6 0.522 -2.173 0.224
F7 0.962 -0.551 1.566
F8 -1.083 -1.034 1.103
H9 1.219 0.110 -0.894
H10 -0.373 -0.491 -1.411

SMILES: O=C(F)CC(F)(F)F

atom x y z
O1 1.464 -3.820 -0.978
N2 1.518 -2.651 -1.337
O3 2.194 -1.784 -0.807
C4 0.668 -2.288 -2.471
C5 0.800 -0.920 -3.048
C6 -0.411 -1.240 -2.232
C7 -0.668 -0.671 -0.891
C8 -0.066 0.416 -0.398
C9 -0.305 1.009 0.922
C10 -0.959 0.326 1.954
C11 -1.183 0.942 3.176
C12 -0.752 2.247 3.398
C13 -0.086 2.930 2.387
C14 0.138 2.311 1.163
H15 0.440 -3.157 -3.064
H16 1.557 -0.306 -2.588
H17 0.694 -0.828 -4.118
H18 -1.308 -1.473 -2.793
H19 -1.417 -1.190 -0.305
H20 0.652 0.940 -1.018
H21 -1.278 -0.697 1.808
H22 -1.685 0.399 3.964
H23 -0.927 2.722 4.353
H24 0.262 3.940 2.551
H25 0.658 2.845 0.377

SMILES: O=[N+]([O-])[C@@H]1C[C@@H]1/C=C/c1ccccc1

atom x y z
C1 -0.007 -0.792 -3.239
O2 0.797 -0.352 -2.140
C3 0.127 -0.215 -0.982
O4 -1.054 -0.448 -0.874
C5 1.046 0.246 0.077
C6 0.699 0.482 1.356
C7 -0.618 0.328 1.933
C8 -0.923 0.585 3.210
Br9 0.301 1.200 4.501
H10 -0.807 -0.080 -3.429
H11 0.665 -0.850 -4.086
H12 -0.442 -1.765 -3.023
H13 2.069 0.398 -0.233
H14 1.479 0.822 2.026
H15 -1.417 -0.019 1.292
H16 -1.915 0.458 3.611

SMILES: COC(=O)/C=C\C=C/Br

atom x y z
C1 -0.588 -1.216 -2.255
N2 0.151 -0.335 -1.369
C3 -0.617 0.298 -0.396
C4 -0.252 0.596 0.860
C5 -1.147 1.365 1.786
N6 -1.532 0.658 3.010
C7 1.422 -0.849 -0.923
C8 2.389 0.275 -0.617
O9 3.348 0.146 0.102
H10 -1.481 -0.702 -2.607
H11 0.027 -1.465 -3.117
H12 -0.897 -2.146 -1.763
H13 -1.593 0.607 -0.753
H14 0.708 0.288 1.257
H15 -0.665 2.295 2.093
H16 -2.057 1.648 1.254
H17 -1.883 -0.261 2.772
H18 -0.717 0.507 3.591
H19 1.350 -1.509 -0.049
H20 1.865 -1.424 -1.739
H21 2.172 1.225 -1.137

SMILES: CN(/C=C/CN)CC=O

atom x y z
N1 1.141 -2.004 3.111
C2 0.830 -1.467 1.862
C3 0.573 -2.300 0.771
C4 0.212 -1.760 -0.452
C5 0.070 -0.380 -0.637
C6 -0.317 0.117 -1.963
C7 -1.045 1.201 -2.275
C8 -1.672 2.151 -1.315
S9 -0.811 3.762 -1.266
C10 0.348 0.444 0.459
C11 0.718 -0.087 1.686
H12 1.655 -1.385 3.715
H13 1.563 -2.918 3.078
H14 0.660 -3.372 0.885
H15 0.026 -2.424 -1.287
H16 0.013 -0.499 -2.792
H17 -1.209 1.415 -3.324
H18 -2.679 2.408 -1.644
H19 -1.738 1.737 -0.314
H20 0.428 3.264 -1.173
H21 0.305 1.520 0.357
H22 0.930 0.575 2.516

SMILES: Nc1ccc(/C=C\CS)cc1